**Conformers of CCc1ccc(P(C)C)c(/C(C)=N\OC#N)c1C, calculated (gas phase, atoms numbered as in the SMILES, hydrogens last, from a machine-learned potential, ±0.1 kcal/mol)**

conformer  shape                                                                          relative energy (kcal/mol)
1          C1-C2-C3-C4 102°; C5-C6-P7-C8 10°; C6-C10-C11-C12 82°; C11-N13-O14-C15 -179°   0.00
2          C1-C2-C3-C4 -90°; C5-C6-P7-C8 90°; C6-C10-C11-C12 -85°; C11-N13-O14-C15 -179°  0.05
3          C1-C2-C3-C4 0°; C5-C6-P7-C8 7°; C6-C10-C11-C12 83°; C11-N13-O14-C15 -179°      0.31